Distorted molecules: calculated positions (Å) and forces (eV/Å, ±0.009); atoms in the order of the SMILES, hydrogens last

# N#Cc1ccc([C@H]2[C@@H]3[C@@H](S)[C@H]23)cc1

Energy above the relaxed shape: 0.805 eV

22
positions, forces
N 1.393 -4.840 -2.437 1.675 -7.727 -4.082
C 1.169 -3.888 -1.947 -1.543 8.535 4.544
C 0.956 -2.634 -1.220 -0.622 -1.369 0.222
C 1.225 -1.412 -1.809 0.921 -1.510 -1.070
C 1.038 -0.247 -1.171 -1.154 1.578 2.829
C 0.497 -0.211 0.163 -0.737 -2.581 -1.047
C 0.183 1.063 0.864 1.622 -0.810 -0.760
C -0.629 2.100 0.150 0.734 0.073 1.976
C -1.046 2.802 1.411 -2.106 0.330 -1.560
S -2.615 3.709 1.348 0.336 -0.123 0.095
C -1.162 1.345 1.330 -0.719 -0.072 0.060
C 0.132 -1.498 0.745 1.698 1.911 -2.640
C 0.395 -2.694 0.057 0.348 2.932 -0.437
H 1.697 -1.436 -2.769 -0.032 0.138 -0.513
H 1.243 0.679 -1.662 0.216 0.437 -0.199
H 1.027 1.373 1.477 -0.029 0.375 0.105
H -1.024 2.157 -0.813 -0.430 0.022 -1.165
H -0.337 3.214 2.038 1.468 0.871 1.189
H -2.136 4.810 0.749 0.008 -0.133 0.051
H -2.028 0.736 1.356 -0.464 -0.391 0.091
H -0.294 -1.475 1.692 -0.694 -0.247 1.522
H 0.181 -3.569 0.542 -0.496 -2.238 0.788

Bond to hydrogen, length, relaxed length, force on H away from its neighbour:
C4–H14 1.070 1.080 0.443
C5–H15 1.068 1.080 0.512
C7–H16 1.088 1.089 0.143
C8–H17 1.042 1.074 1.240
C9–H18 1.032 1.086 2.078
S10–H19 1.342 1.337 -0.129
C11–H20 1.059 1.075 0.607
C12–H21 1.039 1.081 1.667
C13–H22 1.023 1.081 2.391

# CC(C)(C)CO/C=C\c1ccc(F)cc1

Energy above the relaxed shape: 1.372 eV

32
positions, forces
C -1.940 -0.222 -1.991 -0.008 0.021 0.012
C -2.278 0.862 -0.971 0.020 0.026 -0.019
C -3.360 1.782 -1.532 -0.011 -0.013 -0.026
C -2.762 0.229 0.330 0.024 -0.032 0.027
C -1.052 1.721 -0.703 -0.003 -0.021 -0.013
O -0.006 0.906 -0.181 0.012 0.038 0.001
C 1.127 1.582 0.125 -0.040 -0.127 0.011
C 2.227 1.009 0.633 0.385 -0.038 0.149
C 2.468 -0.395 0.958 -4.332 -0.302 -1.661
C 3.562 -0.896 1.473 7.613 8.538 1.605
C 4.018 -2.052 1.845 -0.254 -4.822 0.688
C 3.063 -3.028 1.628 0.053 -0.965 0.186
F 3.348 -4.301 1.953 -0.092 -0.143 -0.017
C 1.826 -2.734 1.087 -0.092 -0.041 -0.020
C 1.530 -1.419 0.755 -0.940 0.031 -0.379
H -2.825 -0.818 -2.214 -0.001 -0.004 0.002
H -1.586 0.220 -2.924 0.001 -0.001 -0.005
H -1.164 -0.886 -1.615 0.005 -0.010 0.002
H -4.269 1.215 -1.730 0.008 0.002 0.003
H -3.040 2.242 -2.468 0.000 -0.002 0.008
H -3.606 2.576 -0.826 -0.006 0.007 0.007
H -3.646 -0.381 0.145 -0.009 0.002 0.002
H -3.026 0.994 1.062 0.001 0.000 -0.003
H -1.993 -0.406 0.767 -0.019 0.013 -0.012
H -1.294 2.506 0.022 -0.001 0.005 0.007
H -0.713 2.193 -1.631 -0.003 -0.002 0.006
H 1.102 2.649 -0.063 0.023 -0.010 0.010
H 3.045 1.689 0.824 0.059 -0.011 0.026
H 4.447 0.032 1.670 -2.337 -2.431 -0.526
H 4.974 -2.319 2.268 -0.006 0.392 -0.066
H 1.108 -3.527 0.934 0.027 0.017 0.006
H 0.567 -1.180 0.334 -0.081 -0.114 -0.012

Bond to hydrogen, length, relaxed length, force on H away from its neighbour:
C1–H16 1.090 1.090 0.003
C1–H17 1.091 1.091 0.004
C1–H18 1.088 1.088 0.010
C3–H19 1.089 1.089 -0.008
C3–H20 1.091 1.091 -0.008
C3–H21 1.091 1.091 0.011
C4–H22 1.090 1.090 0.006
C4–H23 1.091 1.091 -0.002
C4–H24 1.089 1.089 -0.026
C5–H25 1.096 1.096 0.008
C5–H26 1.095 1.095 -0.007
C7–H27 1.084 1.084 -0.012
C8–H28 1.081 1.081 0.042
C10–H29 1.297 1.082 -3.413
C11–H30 1.079 1.079 -0.128
C14–H31 1.081 1.081 -0.031
C15–H32 1.078 1.078 0.052

# C#CC[C@H]1COC(=O)C1

Energy above the relaxed shape: 6.036 eV

17
positions, forces
C 2.613 1.851 0.562 6.455 7.951 4.920
C 2.003 1.067 0.092 -7.453 -8.334 -5.354
C 1.104 0.183 -0.488 -0.232 -5.318 -2.070
C -0.002 -0.433 0.354 3.172 -1.459 4.105
C -0.985 0.499 0.909 10.783 6.797 -20.926
O -1.937 0.420 -0.125 -3.677 3.730 -1.102
C -1.994 -0.626 -0.978 11.334 0.683 12.279
O -2.767 -0.872 -1.692 -9.191 -2.433 -9.287
C -0.801 -1.489 -0.220 -1.560 -1.635 -6.325
H 3.128 2.551 1.039 1.887 2.356 1.496
H 0.605 0.443 -1.370 -0.452 1.662 -1.449
H 1.689 -0.738 -0.962 -0.828 1.541 1.273
H 0.452 -0.861 1.236 0.859 -0.249 0.357
H -1.382 0.409 1.607 -10.439 -3.507 19.720
H -0.557 1.645 0.914 -0.918 -2.660 -0.084
H -0.416 -2.134 -1.064 0.641 0.924 0.811
H -1.324 -2.259 0.290 -0.380 -0.050 1.636

Bond to hydrogen, length, relaxed length, force on H away from its neighbour:
C1–H10 0.991 1.061 3.364
C3–H11 1.046 1.093 1.850
C3–H12 1.190 1.091 -2.107
C4–H13 1.080 1.088 0.751
C5–H14 0.808 1.091 22.554
C5–H15 1.223 1.086 -2.813
C9–H16 1.130 1.086 -0.915
C9–H17 1.061 1.091 1.010

# C=C(C)C/C(S)=N/C

Energy above the relaxed shape: 2.542 eV

19
positions, forces
C 1.733 -1.805 0.062 1.917 -12.878 3.077
C 0.999 -1.034 0.616 -5.156 8.202 2.665
C 0.040 -1.089 1.765 0.235 -0.385 -0.051
C 1.121 0.298 -0.076 -0.684 1.491 0.166
C -0.184 0.792 -0.652 0.095 0.128 0.000
S -0.977 -0.250 -1.861 -0.009 -0.027 0.000
N -0.659 1.912 -0.295 -0.051 0.009 -0.023
C -1.903 2.355 -0.896 -0.016 0.012 0.017
H 1.626 -3.045 0.715 0.437 3.005 -1.798
H 2.395 -2.021 -0.619 3.165 0.353 -3.836
H 0.310 -0.349 2.520 0.054 -0.013 -0.087
H 0.031 -2.074 2.227 0.037 -0.058 -0.031
H -0.971 -0.849 1.434 0.065 -0.006 -0.081
H 1.860 0.233 -0.877 -0.071 0.048 0.057
H 1.440 1.065 0.631 0.012 0.107 -0.041
H -0.155 -1.290 -1.674 -0.022 0.019 -0.028
H -2.274 3.220 -0.354 -0.001 -0.004 -0.008
H -2.665 1.570 -0.877 -0.005 0.003 -0.003
H -1.741 2.644 -1.937 0.000 -0.008 0.005

Bond to hydrogen, length, relaxed length, force on H away from its neighbour:
C1–H9 1.406 1.082 -3.520
C1–H10 0.974 1.081 4.755
C3–H11 1.091 1.091 -0.056
C3–H12 1.088 1.088 0.039
C3–H13 1.091 1.091 -0.037
C4–H14 1.092 1.092 -0.093
C4–H15 1.091 1.091 0.052
S6–H16 1.339 1.339 -0.032
C8–H17 1.086 1.086 -0.007
C8–H18 1.094 1.094 0.001
C8–H19 1.092 1.092 -0.007